## Conformers (calculated, gas phase, atoms numbered as in the SMILES, hydrogens last, ±0.1 kcal/mol)

### C(=N/C1CCCCCC1)/c1ccsc1

| conformer | shape | ΔE (kcal/mol) |
| --- | --- | --- |
| 1 | C1-N2-C3-C4 101°; N2-C1-C10-C11 -28° | 0.00 |
| 2 | C1-N2-C3-C4 -143°; N2-C1-C10-C11 153° | 0.15 |
| 3 | C1-N2-C3-C4 -98°; N2-C1-C10-C11 -152° | 0.16 |
| 4 | C1-N2-C3-C4 -136°; N2-C1-C10-C11 -35° | 0.33 |

### C(=N/C1CCCCCCC1)/c1ccc(Nc2nnns2)s1

| conformer | shape | ΔE (kcal/mol) |
| --- | --- | --- |
| 1 | C1-N2-C3-C4 145°; N2-C1-C11-C12 -179°; C13-C14-N15-C16 -172°; C14-N15-C16-N17 179° | 0.00 |
| 2 | C1-N2-C3-C4 140°; N2-C1-C11-C12 -177°; C13-C14-N15-C16 0°; C14-N15-C16-N17 -1° | 0.33 |
| 3 | C1-N2-C3-C4 -97°; N2-C1-C11-C12 28°; C13-C14-N15-C16 -33°; C14-N15-C16-N17 180° | 0.36 |
| 4 | C1-N2-C3-C4 94°; N2-C1-C11-C12 -21°; C13-C14-N15-C16 176°; C14-N15-C16-N17 179° | 0.37 |
| 5 | C1-N2-C3-C4 -139°; N2-C1-C11-C12 -23°; C13-C14-N15-C16 -177°; C14-N15-C16-N17 0° | 1.36 |

### C(=N\C1CCCCCCC1)/c1ccc(Nc2nnns2)s1

| conformer | shape | ΔE (kcal/mol) |
| --- | --- | --- |
| 1 | C1-N2-C3-C4 -128°; N2-C1-C11-C12 179°; C13-C14-N15-C16 170°; C14-N15-C16-N17 -178° | 0.00 |
| 2 | C1-N2-C3-C4 119°; N2-C1-C11-C12 -179°; C13-C14-N15-C16 30°; C14-N15-C16-N17 -180° | 0.50 |
| 3 | C1-N2-C3-C4 114°; N2-C1-C11-C12 178°; C13-C14-N15-C16 20°; C14-N15-C16-N17 -179° | 0.81 |
| 4 | C1-N2-C3-C4 118°; N2-C1-C11-C12 -1°; C13-C14-N15-C16 -158°; C14-N15-C16-N17 177° | 2.99 |
| 5 | C1-N2-C3-C4 115°; N2-C1-C11-C12 0°; C13-C14-N15-C16 178°; C14-N15-C16-N17 180° | 3.12 |

### C(=N/[C@H]1CCCCCCN1)/[C@H]1CCCc2cncnc21

| conformer | shape | ΔE (kcal/mol) |
| --- | --- | --- |
| 1 | C1-N2-C3-C4 92°; N2-C1-C11-C12 91° | 0.00 |
| 2 | C1-N2-C3-C4 -77°; N2-C1-C11-C12 122°; hydrogen bond N10-H···N19 2.18 Å | 0.22 |
| 3 | C1-N2-C3-C4 -73°; N2-C1-C11-C12 122°; hydrogen bond N10-H···N19 2.18 Å | 1.54 |
| 4 | C1-N2-C3-C4 153°; N2-C1-C11-C12 135° | 1.66 |
| 5 | C1-N2-C3-C4 86°; N2-C1-C11-C12 102° | 1.78 |

### C(=N\[C@H]1CCCCCCN1)/[C@@H]1CCCc2cncnc21

| conformer | shape | ΔE (kcal/mol) |
| --- | --- | --- |
| 1 | C1-N2-C3-C4 116°; N2-C1-C11-C12 -4° | 0.00 |
| 2 | C1-N2-C3-C4 -129°; N2-C1-C11-C12 -6° | 0.81 |
| 3 | C1-N2-C3-C4 116°; N2-C1-C11-C12 100° | 1.10 |
| 4 | C1-N2-C3-C4 107°; N2-C1-C11-C12 -102° | 1.41 |
| 5 | C1-N2-C3-C4 0°; N2-C1-C11-C12 -1° | 2.85 |

### C(=N/[C@H]1CCCCCCS1)/c1cnnc2nccnc12

| conformer | shape | ΔE (kcal/mol) |
| --- | --- | --- |
| 1 | C1-N2-C3-C4 127°; N2-C1-C11-C12 52° | 0.00 |
| 2 | C1-N2-C3-C4 125°; N2-C1-C11-C12 117° | 0.79 |
| 3 | C1-N2-C3-C4 126°; N2-C1-C11-C12 109° | 0.91 |
| 4 | C1-N2-C3-C4 120°; N2-C1-C11-C12 -55° | 1.08 |
| 5 | C1-N2-C3-C4 160°; N2-C1-C11-C12 -70° | 1.31 |